Computed conformers (gas phase, atoms numbered as in the SMILES, hydrogens last, from a machine-learned potential, ±0.1 kcal/mol)

O=C(C[C@@H]1CCCNCS1)[C@]12CCCC[C@@H]1SCNC2

conformer,shape,relative energy (kcal/mol)
1,O1-C2-C3-C4 39°; C2-C3-C4-C5 -168°; O1-C2-C11-C12 118°; C2 on C11 axial; C20 on C11 equatorial; S17 on C16 equatorial; C2 on C11 axial; C12 on C11 equatorial; C15 on C16 equatorial,0.00
2,O1-C2-C3-C4 42°; C2-C3-C4-C5 -159°; O1-C2-C11-C12 119°; C2 on C11 axial; C20 on C11 equatorial; S17 on C16 equatorial; C2 on C11 axial; C12 on C11 equatorial; C15 on C16 equatorial,1.69
3,O1-C2-C3-C4 -13°; C2-C3-C4-C5 -70°; O1-C2-C11-C12 93°; C2 on C11 axial; C20 on C11 equatorial; S17 on C16 equatorial; C2 on C11 axial; C12 on C11 equatorial; C15 on C16 equatorial,2.71
4,O1-C2-C3-C4 27°; C2-C3-C4-C5 -170°; O1-C2-C11-C12 -40°; C2 on C11 axial; C20 on C11 equatorial; S17 on C16 equatorial; C2 on C11 axial; C12 on C11 equatorial; C15 on C16 equatorial,3.62
5,O1-C2-C3-C4 78°; C2-C3-C4-C5 -62°; O1-C2-C11-C12 68°; C2 on C11 axial; C20 on C11 equatorial; S17 on C16 equatorial; C2 on C11 axial; C12 on C11 equatorial; C15 on C16 equatorial,4.38

O=C(C[C@@H]1CCCNCS1)[C@]12CCCC[C@H]1SCNC2

conformer,shape,relative energy (kcal/mol)
1,O1-C2-C3-C4 -11°; C2-C3-C4-C5 -67°; O1-C2-C11-C12 88°; C2 on C11 equatorial; C20 on C11 axial; S17 on C16 equatorial; C2 on C11 axial; C12 on C11 equatorial; C15 on C16 axial,0.00
2,O1-C2-C3-C4 -8°; C2-C3-C4-C5 -70°; O1-C2-C11-C12 85°; C2 on C11 equatorial; C20 on C11 axial; S17 on C16 equatorial; C2 on C11 axial; C12 on C11 equatorial; C15 on C16 axial,0.01
3,O1-C2-C3-C4 -22°; C2-C3-C4-C5 70°; O1-C2-C11-C12 -19°,0.24
4,O1-C2-C3-C4 -2°; C2-C3-C4-C5 -72°; O1-C2-C11-C12 145°,0.42
5,O1-C2-C3-C4 80°; C2-C3-C4-C5 -61°; O1-C2-C11-C12 88°; C2 on C11 equatorial; C20 on C11 axial; S17 on C16 equatorial; C2 on C11 axial; C12 on C11 equatorial; C15 on C16 axial,0.53

O=C(C[C@@H]1CCCO1)c1ccncn1

conformer,shape,relative energy (kcal/mol)
1,O1-C2-C3-C4 -3°; C2-C3-C4-C5 -69°; O1-C2-C9-C10 -4°,0.00
2,O1-C2-C3-C4 -2°; C2-C3-C4-C5 -70°; O1-C2-C9-C10 -2°,0.21
3,O1-C2-C3-C4 97°; C2-C3-C4-C5 -68°; O1-C2-C9-C10 2°,0.82
4,O1-C2-C3-C4 65°; C2-C3-C4-C5 176°; O1-C2-C9-C10 -10°,0.82
5,O1-C2-C3-C4 -82°; C2-C3-C4-C5 69°; O1-C2-C9-C10 13°,0.88

O=C(C[C@@H]1CCCSC1)[C@@H]1CC[C@@H]2CSCC[C@@H]2C1

conformer,shape,relative energy (kcal/mol)
1,O1-C2-C3-C4 -17°; C2-C3-C4-C5 -69°; O1-C2-C10-C11 91°,0.00
2,O1-C2-C3-C4 53°; C2-C3-C4-C5 -173°; O1-C2-C10-C11 108°,0.85
3,O1-C2-C3-C4 21°; C2-C3-C4-C5 57°; O1-C2-C10-C11 27°,1.15
4,O1-C2-C3-C4 -3°; C2-C3-C4-C5 -73°; O1-C2-C10-C11 -107°,1.50
5,O1-C2-C3-C4 -119°; C2-C3-C4-C5 -101°; O1-C2-C10-C11 15°,3.16

O=C(C[C@@H]1CCCSC1)C1CCCCCCC1

conformer,shape,relative energy (kcal/mol)
1,O1-C2-C3-C4 16°; C2-C3-C4-C5 -170°; O1-C2-C10-C11 3°; C3 on C4 equatorial,0.00
2,O1-C2-C3-C4 -53°; C2-C3-C4-C5 -163°; O1-C2-C10-C11 -13°; C3 on C4 equatorial,0.15
3,O1-C2-C3-C4 -17°; C2-C3-C4-C5 -66°; O1-C2-C10-C11 -130°; C3 on C4 axial,2.92
4,O1-C2-C3-C4 72°; C2-C3-C4-C5 -70°; O1-C2-C10-C11 102°; C3 on C4 equatorial,3.32
5,O1-C2-C3-C4 83°; C2-C3-C4-C5 76°; O1-C2-C10-C11 160°; C3 on C4 equatorial,3.68

O=C(C[C@@H]1CCCS[C@@H]1S(=O)(=O)C1CC1)[C@@]12CCN[C@H]1CCS2

conformer,shape,relative energy (kcal/mol)
1,O1-C2-C3-C4 4°; C2-C3-C4-C5 -176°; S8-C9-S10-O11 -63°; C9-S10-C13-C14 77°; O1-C2-C16-C17 -109°; C3 on C4 equatorial; S10 on C9 axial; hydrogen bond N19-H···O1 2.29 Å,0.00
2,O1-C2-C3-C4 -34°; C2-C3-C4-C5 -74°; S8-C9-S10-O11 -62°; C9-S10-C13-C14 77°; O1-C2-C16-C17 -114°; C3 on C4 equatorial; S10 on C9 axial,2.74
3,O1-C2-C3-C4 -27°; C2-C3-C4-C5 -65°; S8-C9-S10-O11 -173°; C9-S10-C13-C14 -87°; O1-C2-C16-C17 -116°; C3 on C4 axial; S10 on C9 equatorial,4.91
4,O1-C2-C3-C4 27°; C2-C3-C4-C5 -100°; S8-C9-S10-O11 -41°; C9-S10-C13-C14 80°; O1-C2-C16-C17 -106°; C3 on C4 axial; S10 on C9 equatorial; hydrogen bond N19-H···O1 2.28 Å,4.98
5,O1-C2-C3-C4 62°; C2-C3-C4-C5 -80°; S8-C9-S10-O11 173°; C9-S10-C13-C14 -160°; O1-C2-C16-C17 -110°; C3 on C4 equatorial; S10 on C9 axial,6.41